**Tautomers (calculated, gas phase, 298.15 K, machine-learned potential, ±0.5 kcal/mol)**

tautomer A: tautomer B | ΔH (A to B) (kcal/mol) | ΔG (A to B) (kcal/mol) | B at equilibrium (%)
COP(=O)(OC)OCC(=O)CS: COP(=O)(OC)OC=C(O)CS | 6.3 | 6.0 | <1
COP(=O)(OC)OCC(=O)CS: COP(=O)(OC)OCC(O)C=S | 11.5 | 12.2 | <1
COP(=O)(OC)OCC(=O)CS: COP(=O)(OC)OCC(O)=CS | 6.2 | 5.8 | <1